# Bonds broken and formed, calculated (gas phase, 298.15 K, bond dissociation enthalpies in kJ/mol, ±1.9 kJ/mol)

COCS(N)(=O)=O + C -> CS(N)(=O)=O + COC: ΔH 9 kJ/mol
  broken: S-C in COCS(N)(=O)=O 289, C-H in C 438
  formed: S-C in CS(N)(=O)=O 316, C-H in COC 402